Electron affinities of radicals (computed, gas phase, 298.15 K, ±2 kJ/mol):

radical,anion,electron affinity (kJ/mol)
CSC[N]C(=O)C(N)C1CC1,CSC[N-]C(=O)C(N)C1CC1,300
CSCNC(=O)[C](N)C1CC1,CSCNC(=O)[C-](N)C1CC1,100
CSCNC(=O)C([NH])C1CC1,CSCNC(=O)C([NH-])C1CC1,171
[O]C(CC1CC1)C[N+](=O)[O-],O=[N+]([O-])CC([O-])CC1CC1,268